Bond dissociation enthalpies of C=CCNC(=O)Nc1ccc(F)cc1 (computed, isolated molecules, 298.15 K, from a machine-learned potential, ±2 kJ/mol):

{"bond": "C-F", "radicals_formed": "C=CCNC(=O)Nc1cc[c]cc1 + [F]", "bond_dissociation_enthalpy_kj_per_mol": 529.4}
{"bond": "C-H", "radicals_formed": "C=CCNC(=O)Nc1c[c]c(F)cc1 + [H]", "bond_dissociation_enthalpy_kj_per_mol": 480.9}
{"bond": "C-H", "radicals_formed": "C=CCNC(=O)Nc1[c]cc(F)cc1 + [H]", "bond_dissociation_enthalpy_kj_per_mol": 471.2}
{"bond": "C-H", "radicals_formed": "[CH]=CCNC(=O)Nc1ccc(F)cc1 + [H]", "bond_dissociation_enthalpy_kj_per_mol": 464.3}
{"bond": "C-H", "radicals_formed": "C=[C]CNC(=O)Nc1ccc(F)cc1 + [H]", "bond_dissociation_enthalpy_kj_per_mol": 456.5}
{"bond": "C-N", "radicals_formed": "C=CCNC([NH])=O + Fc1cc[c]cc1", "bond_dissociation_enthalpy_kj_per_mol": 438.6}
{"bond": "N-H", "radicals_formed": "C=CC[N]C(=O)Nc1ccc(F)cc1 + [H]", "bond_dissociation_enthalpy_kj_per_mol": 422.5}
{"bond": "C-C", "radicals_formed": "[CH]=C + [CH2]NC(=O)Nc1ccc(F)cc1", "bond_dissociation_enthalpy_kj_per_mol": 393.8}
{"bond": "C-N", "radicals_formed": "C=CC[NH] + O=[C]Nc1ccc(F)cc1", "bond_dissociation_enthalpy_kj_per_mol": 393.7}
{"bond": "N-H", "radicals_formed": "C=CCNC(=O)[N]c1ccc(F)cc1 + [H]", "bond_dissociation_enthalpy_kj_per_mol": 378.3}
{"bond": "C-N", "radicals_formed": "C=CCN[C]=O + [NH]c1ccc(F)cc1", "bond_dissociation_enthalpy_kj_per_mol": 335.0}
{"bond": "C-H", "radicals_formed": "C=C[CH]NC(=O)Nc1ccc(F)cc1 + [H]", "bond_dissociation_enthalpy_kj_per_mol": 332.1}
{"bond": "C-N", "radicals_formed": "[CH2]C=C + [NH]C(=O)Nc1ccc(F)cc1", "bond_dissociation_enthalpy_kj_per_mol": 312.1}